## Calculated acidities of c1nc2c(o1)NCO2 (gas phase, 298.15 K, ±1.9 kJ/mol)

ion formed	atom	deprotonation enthalpy (kJ/mol)
c1nc2c(o1)[N-]CO2	N	1470.7